Conformers of NC[C@H]1CC[C@H]1Oc1ccccc1 (computed, isolated molecules, atoms numbered as in the SMILES, hydrogens last, ±0.1 kcal/mol)

conformer: shape | ΔE (kcal/mol)
- 1: H14-N1-C2-C3 168°; N1-C2-C3-C4 -46°; C5-C6-O7-C8 -178°; C6-O7-C8-C9 176° | 0.00
- 2: H14-N1-C2-C3 -175°; N1-C2-C3-C4 -177°; C5-C6-O7-C8 -73°; C6-O7-C8-C9 -2° | 0.42
- 3: H14-N1-C2-C3 -175°; N1-C2-C3-C4 71°; C5-C6-O7-C8 180°; C6-O7-C8-C9 -1° | 0.67
- 4: H14-N1-C2-C3 177°; N1-C2-C3-C4 77°; C5-C6-O7-C8 -179°; C6-O7-C8-C9 176° | 0.91
- 5: H14-N1-C2-C3 67°; N1-C2-C3-C4 70°; C5-C6-O7-C8 -73°; C6-O7-C8-C9 178° | 1.43